# Reaction thermochemistry, computed (gas phase, 298.15 K, ±3 kJ/mol)

reaction: reaction enthalpy (kJ/mol)
Cc1noc(F)n1 + chlorine, ClCl -> Fc1nc(CCl)no1 + hydrogen chloride, Cl: -95.0
Cc1nocc1B(O)O + chlorine, ClCl -> OB(O)c1conc1CCl + hydrogen chloride, Cl: -120.8
Cc1nocc1B(O)O + chlorine, ClCl -> Cc1noc(Cl)c1B(O)O + hydrogen chloride, Cl: -109.6
Cc1nocc1B(O)O + nitric acid, O[N+](=O)[O-] -> Cc1noc([N+](=O)[O-])c1B(O)O + water, O: -110.7